Bond strengths (computed, isolated molecules, 298.15 K, some bonds left out, ±0.5 kcal/mol):

C=CC1CCC(=O)C(C(N)=O)C1

bond: radicals formed, bond dissociation enthalpy (kcal/mol)
- C-C: [CH]=C + NC(=O)C1C[CH]CCC1=O, 99.9
- C-C: C=CC1C[CH]C(=O)CC1 + N[C]=O, 79.2
- C-N: C=CC1CCC(=O)C([C]=O)C1 + [NH2], 100.7
- C-H: [CH]=CC1CCC(=O)C(C(N)=O)C1 + [H], 110.8
- C-H: C=[C]C1CCC(=O)C(C(N)=O)C1 + [H], 108.2
- C-H: C=C[C]1CCC(=O)C(C(N)=O)C1 + [H], 84.1
- C-H: C=CC1[CH]CC(=O)C(C(N)=O)C1 + [H], 99.5
- C-H: C=CC1C[CH]C(=O)C(C(N)=O)C1 + [H], 89.6
- C-H: C=CC1CCC(=O)[C](C(N)=O)C1 + [H], 86.4
- N-H: C=CC1CCC(=O)C(C([NH])=O)C1 + [H], 113.4
- C-H: C=CC1[CH]C(C(N)=O)C(=O)CC1 + [H], 100.2

C#CCC1C=CNC=C1

- C-C: [C]#C + [CH2]C1C=CNC=C1, 126.4
- C-C: C#C[CH2] + [CH]1C=CNC=C1, 51.1
- C-H: [C]#CCC1C=CNC=C1 + [H], 133.0
- C-H: C#C[CH]C1C=CNC=C1 + [H], 89.5
- C-H: C#CC[C]1C=CNC=C1 + [H], 73.2
- C-H: C#CCC1[C]=CNC=C1 + [H], 113.2
- C-H: C#CCC1C=[C]NC=C1 + [H], 112.6
- N-H: C#CCC1C=C[N]C=C1 + [H], 81.9

CC(C)(C)C(O)C(=O)OCS(C)(=O)=O

- C-C: [CH3] + C[C](C)C(O)C(=O)OCS(C)(=O)=O, 86.5
- C-C: C[C](C)C + CS(=O)(=O)COC(=O)[CH]O, 72.9
- C-O: CC(C)(C)[CH]C(=O)OCS(C)(=O)=O + [OH], 90.2
- C-C: CC(C)(C)[CH]O + CS(=O)(=O)CO[C]=O, 91.9
- C-O: CC(C)(C)C(O)[C]=O + CS(=O)(=O)C[O], 100.1
- C-S: [CH2]OC(=O)C(O)C(C)(C)C + C[S](=O)=O, 67.6
- C-S: CC(C)(C)C(O)C(=O)OC[S](=O)=O + [CH3], 71.9
- C-H: [CH2]C(C)(C)C(O)C(=O)OCS(C)(=O)=O + [H], 102.0
- C-H: CC(C)(C)[C](O)C(=O)OCS(C)(=O)=O + [H], 84.5
- O-H: CC(C)(C)C([O])C(=O)OCS(C)(=O)=O + [H], 108.9
- C-H: CC(C)(C)C(O)C(=O)O[CH]S(C)(=O)=O + [H], 100.1
- C-H: [CH2]S(=O)(=O)COC(=O)C(O)C(C)(C)C + [H], 104.4

C=CC=CC(O)C(C)=O

- C-C: [CH]=C + [CH]=CC(O)C(C)=O, 116.6
- C-C: [CH]=CC=C + CC(=O)[CH]O, 83.4
- C-O: C=CC=C[CH]C(C)=O + [OH], 73.0
- C-C: C=CC=C[CH]O + C[C]=O, 61.6
- C-C: C=CC=CC(O)[C]=O + [CH3], 87.9
- C-H: [CH]=CC=CC(O)C(C)=O + [H], 112.0
- C-H: C=[C]C=CC(O)C(C)=O + [H], 101.3
- C-H: C=C[C]=CC(O)C(C)=O + [H], 102.1
- C-H: C=CC=[C]C(O)C(C)=O + [H], 110.6
- C-H: C=CC=C[C](O)C(C)=O + [H], 66.7
- O-H: C=CC=CC([O])C(C)=O + [H], 107.0
- C-H: [CH2]C(=O)C(O)C=CC=C + [H], 96.1

Cc1ncc(C#N)cn1

- C-C: [CH3] + N#Cc1cn[c]nc1, 104.4
- C-C: Cc1nc[c]cn1 + [C]#N, 133.4
- C-H: [CH2]c1ncc(C#N)cn1 + [H], 91.9
- C-H: Cc1n[c]c(C#N)cn1 + [H], 107.4